Reaction enthalpies from bond strengths (computed, isolated molecules, 298.15 K, bond dissociation enthalpies in kJ/mol, ±3 kJ/mol)

O=[N+]([O-])c1csc(-c2ccccc2)n1 + ClCl (chlorine) -> O=[N+]([O-])c1csc(-c2ccc(Cl)cc2)n1 + Cl (hydrogen chloride): ΔH -121.0 kJ/mol
  broken: C-H in O=[N+]([O-])c1csc(-c2ccccc2)n1 473.7, Cl-Cl in ClCl (chlorine) 242.0
  formed: C-Cl in O=[N+]([O-])c1csc(-c2ccc(Cl)cc2)n1 405.6, H-Cl in Cl (hydrogen chloride) 431.1